Conformers of CCO[C@]1(Cc2ccnnn2)[C@H](Cl)[C@H]2CC[C@H]21, calculated (gas phase, atoms numbered as in the SMILES, hydrogens last, ±0.4 kJ/mol)

| conformer | shape | ΔE (kJ/mol) |
| --- | --- | --- |
| 1 | C1-C2-O3-C4 -170°; C2-O3-C4-C5 -168°; O3-C4-C5-C6 68°; C4-C5-C6-C7 -84° | 0.0 |
| 2 | C1-C2-O3-C4 -167°; C2-O3-C4-C5 -171°; O3-C4-C5-C6 -71°; C4-C5-C6-C7 80° | 1.1 |
| 3 | C1-C2-O3-C4 159°; C2-O3-C4-C5 49°; O3-C4-C5-C6 73°; C4-C5-C6-C7 -46° | 3.5 |
| 4 | C1-C2-O3-C4 116°; C2-O3-C4-C5 -168°; O3-C4-C5-C6 67°; C4-C5-C6-C7 -82° | 5.5 |
| 5 | C1-C2-O3-C4 154°; C2-O3-C4-C5 51°; O3-C4-C5-C6 63°; C4-C5-C6-C7 -109° | 6.2 |